# Bonds broken and formed, calculated (gas phase, 298.15 K, bond dissociation enthalpies in kcal/mol, from a machine-learned potential, ±0.6 kcal/mol)

O=C(Cc1cccs1)OCCCl + N (ammonia) -> NCc1cccs1 (2-aminomethylthiophene) + O=COCCCl: ΔH 15.2 kcal/mol
  broken: C-C in O=C(Cc1cccs1)OCCCl 78.1, N-H in N (ammonia) 107.2
  formed: C-N in NCc1cccs1 (2-aminomethylthiophene) 70.6, C-H in O=COCCCl 99.5

O=C(O)CC(=O)OCC(F)(F)F + CCl (chloromethane) -> CC(=O)O (acetic acid) + O=C(CCl)OCC(F)(F)F: ΔH 0.1 kcal/mol
  broken: C-C in O=C(O)CC(=O)OCC(F)(F)F 86.2, C-Cl in CCl (chloromethane) 83.6
  formed: C-C in CC(=O)O (acetic acid) 93.8, C-Cl in O=C(CCl)OCC(F)(F)F 75.9